Enthalpies of isomers (calculated, gas phase, 298.15 K)

C11H11Cl (±0.02 eV):

isomer	enthalpy above the lowest of these (eV)
C=C(C)/C=C/c1ccc(Cl)cc1	0.000
C=C/C=C/Cc1ccc(Cl)cc1	0.246
Cc1ccc(/C=C/C=C\Cl)cc1	0.013
Cl/C=C\C=C\Cc1ccccc1	0.239
C/C=C/C=C/c1ccc(Cl)cc1	0.014
ClC/C=C/C=C/c1ccccc1	0.103

C14H11FO (±0.011 eV):

isomer	enthalpy above the lowest of these (eV)
C#CC/C(=C/C=C)C(=O)c1ccc(F)cc1	0.025
C#CC/C(=C\C=C)C(=O)c1ccc(F)cc1	0.000

C13H16 (±0.02 eV):

isomer	enthalpy above the lowest of these (eV)
C=CCC[C@@H](C=C)c1ccccc1	0.219
C=CCc1cccc(/C=C/CC)c1	0.000
CC#Cc1cccc(CC(C)C)c1	0.266

C6H11NO2 (±0.018 eV):

isomer	enthalpy above the lowest of these (eV)
COC(=O)C1(CN)CC1	0.160
C1C[C@@H]2OCO[C@@H]2CN1	0.379
O/N=C/[C@@H]1CCC[C@@H]1O	1.150
O/N=C/[C@@H]1CCCOC1	1.453
O=C[C@@H]1COCCCN1	0.652
C[C@@]1(/C=N/O)CCOC1	1.546
CC(=O)[C@@H]1CCOCN1	0.000
C=C[C@@H]1CCO[C@H]1NO	1.983
C1CO[C@@H]2OCN[C@@H]2C1	0.279
O/N=C/C1CCOCC1	1.432
C1C[C@@H]2OCOC[C@@H]2N1	0.342
C[C@@H]1NCOC[C@H]1C=O	0.238

C4H4O (±0.007 eV):

isomer	enthalpy above the lowest of these (eV)
C#C/C=C\O	0.000
C#C/C=C/O	0.142

C9H15N4O2PS (±0.012 eV):

isomer	enthalpy above the lowest of these (eV)
CP(C)S/C(=N/c1nnno1)[C@@H]1CCCOC1	0.000
CP(C)S/C(=N\c1nnno1)[C@@H]1CCCOC1	0.122

C7H11NO3 (±0.009 eV):

isomer	enthalpy above the lowest of these (eV)
C/N=C(/CCC(C)=O)C(=O)O	0.139
C/N=C(\CCC(C)=O)C(=O)O	0.000

C8H13NOS (±0.02 eV):

isomer	enthalpy above the lowest of these (eV)
C=C[C@@H](N/C=C\SC)[C@@H]1CO1	2.496
C#C[C@@H](NO)[C@H]1CCCCS1	3.127
CS[C@@H]1C[C@@H](CO)C[C@@H]1C#N	0.262
CC(C)(C)COC(=S)CC#N	0.354
C=C[C@@H](CC)S/C=C/C(N)=O	0.386
CC#CCSC(=O)CN(C)C	1.959
COc1nc(C(C)(C)C)cs1	0.000
CSN1C[C@@H](C2CC2)CC1=O	0.694